**Geometry, computed (gas phase, Å, at the energy minimum)**

51
C16H28F3N3O
C -3.0038 -1.1481 0.6816
C 3.0278 2.4282 -0.9539
C 0.3902 -1.9297 0.1615
C 3.2896 1.2803 0.0407
C -1.8875 -1.1575 1.7234
H -4.5413 -1.7804 2.0393
H 0.3556 1.3458 -0.4735
H -4.0234 0.5963 1.4144
H 2.3351 -0.3663 1.0208
H 0.8212 1.9893 -2.5156
H 2.1803 -0.6434 -1.8172
H 0.4997 -0.4847 -2.2931
F 4.3702 0.8279 2.0964
H -4.2329 0.3296 -0.3106
H -2.3016 -0.8384 2.6858
C 0.8829 0.3951 -0.3823
H 3.6748 1.4531 -2.6077
H -4.9763 -1.9099 0.3487
H -3.0438 -3.7762 1.8232
N 2.8683 2.0035 -2.3357
H -1.4955 -2.1612 1.8788
H -3.3871 -3.8514 0.0962
H -0.4355 -2.6376 0.1414
H -4.6632 -4.1688 1.2676
C -1.4155 1.2080 1.2476
H 3.8653 3.1240 -0.9244
H 0.9869 -2.1340 1.0623
H -1.8696 1.4403 2.2141
N -2.4595 1.2729 0.2342
H 1.0076 -2.1336 -0.7093
C -3.7910 -3.5493 1.0634
O 1.2601 -0.0478 -4.6202
H -2.0401 1.0469 -0.6613
H 2.1154 1.7735 -4.7378
C 2.0405 0.5997 0.6092
F 3.5872 2.8168 1.8144
H -0.6842 1.9929 1.0585
H -0.0416 -0.1642 2.1908
N -0.1187 -0.5665 0.1022
C -4.1584 -2.0711 1.0561
H -2.5847 -1.4811 -0.2743
C 1.6470 1.2732 -2.6367
C 1.6756 0.9687 -4.1232
F 5.3520 2.1885 0.7495
C -3.5045 0.2864 0.5005
H 3.9101 0.5403 -0.4710
C -0.7679 -0.1759 1.3609
C 4.1501 1.7780 1.1792
H 1.6714 1.1936 1.4484
H 2.1389 2.9885 -0.6591
C 1.3240 0.0360 -1.8042

Structure: CC[C@H]1CNC[C@H](N(C)[C@H]2C[C@H](C(F)(F)F)CN[C@@H](C=O)C2)C1

51
C16H28F3N3O
H -0.2275 1.1900 -3.9625
H 0.0699 -0.2180 -0.5670
H 0.9819 2.0120 1.5193
C -1.5871 0.5830 -1.6179
C 1.0325 -0.1354 1.6289
H -2.3602 -0.6682 -3.1636
C -1.4729 -0.6606 -2.5155
C 0.0645 -3.8746 2.0837
H -1.7583 1.4575 -2.2473
C -1.6157 -1.8698 -1.6228
C -0.3535 1.3225 3.0315
C 0.9223 -2.6271 1.9210
N -0.2710 -0.7827 -3.3049
C 1.4097 0.9424 -2.5628
H 0.4906 1.3965 3.7361
H 0.3110 -1.0811 4.0852
H -0.6200 3.3826 0.4679
C 2.4375 1.8677 -3.1739
F 3.2924 2.3465 -2.2603
C 0.1350 -1.3230 1.9670
H 1.0693 0.1735 -4.5411
H -1.6818 0.3356 4.2091
H -2.0339 2.6540 -0.3109
C -1.3669 2.5780 0.5450
H -0.6770 -1.3738 1.2360
F 1.8663 2.9263 -3.7690
N -0.7699 1.2534 0.5967
C 0.4711 0.4085 -3.6612
F 3.1765 1.2489 -4.1050
N -1.2222 0.1941 3.3207
H 1.8089 -0.0572 2.3969
H -2.5862 -1.9518 -1.1039
H -1.9654 2.7563 1.4348
H 1.9835 0.0934 -2.1778
H -1.1978 -1.8637 3.5845
H 0.6690 -4.7763 1.9960
H -2.4698 0.4697 -0.9840
C -0.3583 0.7727 -0.7229
C 0.7091 1.6413 -1.4001
H -0.7019 -3.9109 1.3091
H 0.2520 2.5675 -1.7580
C -0.4965 -1.0694 3.3315
C 0.2612 1.1840 1.6347
O -0.7443 -2.6868 -1.4421
H -0.9285 2.2415 3.1250
H 0.3200 -1.5067 -2.9181
H -0.4297 -3.9040 3.0542
H 1.5612 -0.2990 0.6887
H 1.7004 -2.6018 2.6906
H 1.4397 -2.6785 0.9595
H 1.4610 1.9209 -0.6606

Structure: CC[C@H]1CNC[C@H](N(C)[C@@H]2C[C@H](C(F)(F)F)CN[C@@H](C=O)C2)C1

51
C16H28F3N3O
C 1.9650 1.1339 -0.0511
H -2.8064 -3.5197 0.2950
H 3.6610 4.8010 -0.7507
F -2.1794 2.3186 -1.0812
C 2.9068 4.0157 -0.7350
F -3.8712 2.1193 0.2385
H 1.5434 -2.3217 1.5743
O -2.8435 -2.9100 3.3722
H 1.1682 -1.3275 2.9890
H -0.4289 -2.8939 0.7642
C 1.6544 -1.1722 -0.9689
C -3.8122 -0.8266 -0.0103
H -1.1416 1.2264 0.9005
H 2.0353 4.3771 -1.2820
H -2.4223 0.5317 1.8578
C -3.1634 1.4871 -0.7069
C 2.9731 0.4191 -2.2147
H 2.5450 -1.5434 -0.4551
C -2.3775 -3.3483 2.3494
N 0.5651 -0.4357 1.2131
C -2.5657 -2.7102 0.9948
H -4.0097 -1.3649 -0.9381
H 1.5330 1.9760 -1.9712
H -3.7128 -1.3625 1.9791
C -0.8308 -0.8493 1.3406
C 3.4406 2.7327 -1.3580
H 1.4707 1.9337 0.5007
H -2.0135 -0.1870 -1.0689
H 2.8512 0.8464 0.5269
H -0.9569 -1.0671 2.4047
H 3.2329 0.7246 -3.2295
H 0.9772 -2.0177 -1.0869
C -1.1927 -2.1334 0.5780
H 1.2608 -0.4747 -2.8384
H 3.7992 2.9456 -2.3685
F -3.9714 1.3404 -1.7683
H 0.1237 0.2827 -0.6776
H 4.3075 2.3794 -0.7913
C 1.4800 -1.2895 1.9453
C 2.4151 1.6055 -1.4319
H -4.7091 -0.2485 0.2102
H -1.1908 -1.9642 -0.4985
H 2.6097 3.8652 0.3017
C -2.6289 0.1577 -0.2371
H 2.4826 -0.8665 1.9139
C -1.7662 0.3407 1.0083
N 2.0761 -0.7281 -2.2925
N -3.6654 -1.7826 1.0618
C 1.0102 -0.0562 -0.1317
H 3.8980 0.0808 -1.7351
H -1.7254 -4.2397 2.3594

Structure: CC[C@H]1CNC[C@@H](N(C)[C@H]2C[C@H](C(F)(F)F)CN[C@H](C=O)C2)C1

33
C14H14N4O
O -2.2954 -1.3312 -3.3627
H -2.8710 -1.9937 -3.7515
H 0.1970 -1.1500 -2.8213
H 1.6658 1.6057 3.6644
C 1.6387 -2.1009 0.8517
H 2.2968 1.1883 -0.9024
C 0.9619 1.7011 2.8480
C 0.3641 -0.2619 -2.2125
H 0.2436 3.7758 0.4828
H -0.0420 -0.1638 3.2225
N -2.6313 -1.4127 -2.0103
H -0.8597 1.2550 -1.2531
H -3.0798 -1.4485 0.2574
C 2.0798 0.2394 -0.4295
H -1.4154 0.7492 -2.8502
C -1.9785 -0.5502 -1.2997
C -0.9925 0.4014 -1.9084
H 3.4902 0.5400 1.1607
C 0.0171 0.7204 2.6051
H 1.4820 -3.0327 1.3806
N -0.7499 2.0015 0.7581
C 0.1886 2.8848 1.0953
N 2.5461 -1.2744 1.3793
C 2.7524 -0.1253 0.7297
C -1.8560 -0.1262 1.2477
C 1.1335 -0.6249 -0.9749
C -2.3253 -0.6836 0.1160
H -2.2676 -0.5432 2.1603
H 0.9543 0.4368 -2.8063
N 1.0622 2.8014 2.0966
C -0.8319 0.8964 1.5119
C 0.9200 -1.8277 -0.3056
H 0.2023 -2.5462 -0.6797

Structure: O/N=C(/C=C\c1ccncn1)CCc1ccncc1

33
C14H14N4O
C 0.3206 1.3572 1.7025
C 2.3244 1.2935 -1.5085
H -0.5772 -1.8341 -0.5790
C -1.0198 -0.7887 1.9086
H -0.5273 1.8534 1.2260
H 0.6331 -0.2628 3.1225
O -1.4749 -2.8801 1.3103
H -3.0991 -0.2156 2.0764
C 2.0976 -0.2002 0.7405
N 3.1014 0.2108 -1.4094
H -1.2837 1.6720 -3.8019
C -1.6950 -0.0573 -1.0895
H 0.8145 -1.6635 -2.6570
N -0.1489 0.0170 -3.3530
H 2.0421 -0.8538 1.5989
C 1.2888 0.9274 0.6303
H -3.5661 0.4104 -0.1407
H 3.6059 -1.3861 -0.2205
C -2.3158 -0.3523 1.3379
N -0.5969 -1.9948 1.9574
H 0.8068 2.5640 -0.6857
H 0.8062 2.1126 2.3246
C -0.7192 -1.0314 -1.2843
C 0.0348 -0.9436 -2.4447
C -0.1881 0.2437 2.6179
C -1.1156 0.8904 -3.0725
C 1.4189 1.6846 -0.5320
C 2.9749 -0.5089 -0.2929
C -2.5911 -0.0070 0.0756
H -0.8094 0.7012 3.3920
H 2.4210 1.8655 -2.4223
H -1.0592 -3.7304 1.4732
N -1.9037 0.9070 -2.0009

Structure: O/N=C(\C=C/c1ccncn1)CCc1ccncc1

33
C14H14N4O
C -0.7081 -4.5524 -1.4578
H -1.7921 -1.0532 -0.5434
H -3.7339 1.5305 -0.5218
H 0.6464 5.7089 -0.5656
H 1.4872 -3.6676 1.4228
O -3.1189 0.8068 -0.3853
H 0.6350 2.6319 -3.2782
H 0.9163 0.9376 -1.4975
C -0.2889 1.0875 1.8412
C 0.7034 2.9393 -2.2425
H 1.7260 1.8190 1.9827
N 0.6254 4.2521 -2.0148
N -2.2373 1.3491 0.5511
C 0.9293 -5.1582 -0.0312
H 1.5425 0.5011 0.8342
H 0.9280 4.1547 1.3368
H 0.4413 -1.4625 1.5121
N 0.1525 -5.4945 -1.0612
N -0.8712 -3.3384 -0.9463
C 0.8503 -3.9201 0.5874
H -1.3465 -4.8095 -2.2926
C 1.0757 1.4128 1.2069
C -1.2809 0.5403 0.8555
C 0.7085 4.6424 -0.7400
H 1.6352 -5.9060 0.3063
C 0.8678 3.7688 0.3275
C 0.8635 1.9879 -1.2421
C -1.1324 -0.7856 0.2688
H -0.1460 0.3792 2.6597
C -0.0846 -3.0140 0.0918
H -0.7165 1.9960 2.2626
C -0.2277 -1.6849 0.6896
C 0.9505 2.4011 0.0833

Structure: O/N=C(\C=C\c1ccncn1)CCc1ccncc1